**Bond lengths and angles, calculated (isolated molecules, atoms numbered as in the SMILES, hydrogens last)**

O=C1CC[C@H]([N+](=O)[O-])C[C@H]1Br

bond	length (Å)
O1=C2	1.208
C2-C3	1.510
C3-C4	1.532
C4-C5	1.521
C5-N6	1.502
N6=O7	1.222
N6-O8	1.220
C5-C9	1.521
C9-C10	1.520
C10-Br11	1.958
C10-C2	1.521

angle	value (degrees)
O1-C2-C3	123.6
O1-C2-C10	120.6
C3-C2-C10	115.8
C2-C3-C4	110.9
C3-C4-C5	110.2
C4-C5-N6	108.9
C4-C5-C9	111.5
N6-C5-C9	108.7
C5-N6-O7	117.1
C5-N6-O8	117.5
O7-N6-O8	125.4
C5-C9-C10	111.0
C9-C10-Br11	110.8
C9-C10-C2	112.2

O=C1CC[C@H]([N+](=O)[O-])C[C@H]1C(F)(F)F

bond	length (Å)
O1=C2	1.206
C2-C3	1.510
C3-C4	1.530
C4-C5	1.522
C5-N6	1.515
N6=O7	1.222
N6-O8	1.219
C5-C9	1.517
C9-C10	1.537
C10-C11	1.513
C11-F12	1.329
C11-F13	1.335
C11-F14	1.344
C10-C2	1.525

angle	value (degrees)
O1-C2-C3	122.9
O1-C2-C10	123.4
C3-C2-C10	113.7
C2-C3-C4	110.0
C3-C4-C5	111.2
C4-C5-N6	108.0
C4-C5-C9	112.9
N6-C5-C9	111.9
C5-N6-O7	118.8
C5-N6-O8	116.1
O7-N6-O8	125.1
C5-C9-C10	113.9
C9-C10-C11	110.4
C9-C10-C2	111.1